**Calculated electron affinities of radicals (gas phase, 298.15 K, machine-learned potential, ±2 kJ/mol)**

radical	anion	electron affinity (kJ/mol)
COC(=O)c1cccc2c1[N]C(C(N)=O)=C2	COC(=O)c1cccc2cc(C(N)=O)[n-]c12	305
[NH]C(=O)C1(CN)CCCN1	[NH-]C(=O)C1(CN)CCCN1	302
NCC1(C(N)=O)CCC[N]1	NCC1(C(N)=O)CCC[N-]1	146
C=Cc1ccc([S])cc1	C=Cc1ccc([S-])cc1	238
[CH2]C(=O)CC(=N)OCCc1ccccc1	[CH2-]C(=O)CC(=N)OCCc1ccccc1	227
CC(=O)[CH]C(=N)OCCc1ccccc1	CC(=O)[CH-]C(=N)OCCc1ccccc1	258
CC(C)(C)C1COC([O])C1	CC(C)(C)C1COC([O-])C1	228
COC([O])(CCC#N)Oc1ccccc1	COC([O-])(CCC#N)Oc1ccccc1	385
COC(O)(C[CH]C#N)Oc1ccccc1	COC(O)(C[CH-]C#N)Oc1ccccc1	217
CC(C)[CH]C(=O)OCC1CC1	CC(C)[CH-]C(=O)OCC1CC1	162